Geometry, computed (gas phase, Å, at the energy minimum)

20
C7H9FO3
C 0.91 2.64 -0.70
H -3.84 -0.53 1.36
C -0.12 0.56 -0.61
H 2.34 -1.63 1.53
H 1.55 2.33 -1.52
C -1.75 -0.26 1.05
C 1.65 -1.43 0.73
C 1.95 -1.66 -0.55
O -0.41 0.63 -1.77
O 0.52 1.50 0.08
H 1.44 3.29 -0.02
H -0.71 -1.47 -0.38
H 2.93 -2.06 -0.77
F -3.15 -1.70 -0.13
C -0.52 -0.62 0.28
H -1.65 0.47 1.83
H 1.29 -1.47 -1.38
O 0.48 -0.94 1.23
H 0.02 3.14 -1.10
C -2.94 -0.78 0.82
SMILES: C=CO[C@@H](/C=C\F)C(=O)OC

17
C7H7ClO2
H -3.55 0.82 -0.78
H 0.89 1.39 -0.68
C 2.16 0.00 0.36
H 2.25 -0.96 0.84
H 4.20 0.47 0.66
O -1.38 -2.30 0.26
H 0.44 -1.94 1.01
C 0.89 0.43 -0.19
C -0.42 -1.59 0.42
Cl -2.91 0.45 1.47
C -0.29 -0.24 -0.17
C -2.85 0.15 -0.29
C -1.46 0.44 -0.80
O -1.30 1.25 -1.69
H -3.11 -0.90 -0.44
C 3.25 0.78 0.26
H 3.20 1.75 -0.23
SMILES: C=C/C=C(\C=O)C(=O)CCl

42
C15H24N2O
C 3.32 -0.59 -1.57
N -1.21 -0.41 0.67
C -2.49 2.69 -1.69
H -4.47 2.11 1.17
H -3.34 0.08 -0.81
H 4.53 -2.66 -0.00
C -2.11 0.71 0.84
H -1.11 0.92 -1.65
H -3.06 3.79 0.17
O 0.34 0.39 2.10
H 2.75 -2.79 -1.54
H -0.93 2.55 0.86
C 1.93 -1.95 1.91
H -2.31 3.65 -2.16
H 2.82 0.46 0.30
C 2.34 0.16 -0.63
H 2.51 -3.80 0.97
C 0.00 -0.45 1.29
C 2.88 -1.91 -0.90
C -1.63 2.03 0.22
C -1.20 1.94 -1.27
H -3.17 2.12 -2.32
C -4.10 1.85 0.17
C -3.47 0.46 0.21
N 3.70 -2.17 0.27
H 3.71 -3.15 2.10
H 4.38 -0.35 -1.50
C -2.93 2.78 -0.21
H -1.40 -1.08 -0.05
H 1.43 -2.42 2.75
H 0.30 -2.47 0.64
H 2.99 -0.54 -2.61
H 0.86 -1.26 -1.30
H 1.78 1.00 -1.04
H 2.41 -1.04 2.27
H -4.07 -0.27 0.76
C 2.99 -2.88 1.33
C 1.58 -1.18 -0.48
C 0.91 -1.58 0.84
H -0.28 2.47 -1.49
H -2.23 0.87 1.91
H -4.93 1.93 -0.52
SMILES: O=C(N[C@@H]1CC[C@@H]2CC[C@@H]21)[C@@H]1CCN[C@@H]2CC[C@@H]21

42
C15H24N2O
C -1.80 0.93 2.18
H -1.82 -1.14 -0.60
H -1.46 1.22 0.07
C -2.17 -0.77 0.37
C 2.25 0.02 -0.40
H -3.92 3.22 2.22
C -3.23 2.50 1.79
H -3.28 2.57 0.70
H 1.11 -3.02 -1.55
H 2.74 -1.54 -3.62
C -1.77 2.47 2.29
H 4.92 0.14 -1.11
H 2.23 0.65 -2.46
H -4.25 -1.17 -0.09
H -4.39 -0.69 2.12
C -3.63 -0.35 0.27
C 1.55 -2.06 -1.79
N -4.20 0.11 1.53
C 0.14 0.04 0.86
O 0.62 -0.62 1.76
H 0.41 0.93 -0.96
C -3.35 1.03 2.25
N 0.87 0.44 -0.21
H 2.80 0.27 0.51
C -1.33 0.43 0.82
H -2.06 -1.58 1.09
H 4.49 -2.22 -1.28
H -3.66 1.02 3.30
H 3.11 1.76 -1.40
C 2.44 -1.48 -0.67
H 3.05 -3.17 -3.02
H 0.76 -1.40 -2.14
C 2.79 -2.15 -2.72
H -1.02 3.00 1.69
H -1.31 0.35 2.96
C 2.90 0.71 -1.59
H 2.45 -2.05 0.25
C 4.15 -0.13 -1.84
H -3.72 0.46 -0.47
H 4.57 0.02 -2.83
C 3.69 -1.57 -1.60
H -1.69 2.80 3.32
SMILES: O=C(N[C@@H]1CC[C@@H]2CC[C@@H]21)[C@H]1CCN[C@@H]2CC[C@H]12